Conformers, computed (isolated molecules, atoms numbered as in the SMILES, hydrogens last, from a machine-learned potential, ±0.1 kcal/mol)

CC(C)c1ccc([C@H](C)[C@]23CCCC[C@@H]2SCC3)cc1

conformer: shape | energy above the lowest (kcal/mol)
- 1: C1-C2-C4-C5 116°; C6-C7-C8-C9 -131°; C7-C8-C10-C11 -67°; C8 on C10 axial; C18 on C10 equatorial; S16 on C15 equatorial | 0.00
- 2: C1-C2-C4-C5 -95°; C6-C7-C8-C9 -130°; C7-C8-C10-C11 -65°; C8 on C10 axial; C18 on C10 equatorial; S16 on C15 equatorial | 0.36
- 3: C1-C2-C4-C5 -95°; C6-C7-C8-C9 -120°; C7-C8-C10-C11 -50°; C8 on C10 axial; C18 on C10 equatorial; S16 on C15 equatorial | 0.88
- 4: C1-C2-C4-C5 124°; C6-C7-C8-C9 39°; C7-C8-C10-C11 80°; C8 on C10 axial; C18 on C10 equatorial; S16 on C15 equatorial | 0.92

CC(C)c1ccc([C@H](C)[C@@]23CCCC[C@@H]2SCC3)cc1

- 1: C1-C2-C4-C5 63°; C6-C7-C8-C9 -132°; C7-C8-C10-C11 63°; C8 on C10 equatorial; C18 on C10 axial; S16 on C15 equatorial | 0.00
- 2: C1-C2-C4-C5 -79°; C6-C7-C8-C9 -123°; C7-C8-C10-C11 74°; C8 on C10 equatorial; C18 on C10 axial; S16 on C15 equatorial | 0.55
- 3: C1-C2-C4-C5 123°; C6-C7-C8-C9 -128°; C7-C8-C10-C11 -75°; C8 on C10 equatorial; C18 on C10 axial; S16 on C15 equatorial | 2.45
- 4: C1-C2-C4-C5 66°; C6-C7-C8-C9 -128°; C7-C8-C10-C11 -75°; C8 on C10 equatorial; C18 on C10 axial; S16 on C15 equatorial | 2.50
- 5: C1-C2-C4-C5 -126°; C6-C7-C8-C9 -127°; C7-C8-C10-C11 77° | 3.34

CC(C)c1ccc([C@H](C)[C@H]2CC[C@H](/C=N/O)C2)cc1C(N)=O

- 1: C1-C2-C4-C5 41°; C6-C7-C8-C9 -121°; C7-C8-C10-C11 -177°; C12-C13-C14-N15 118°; C14-N15-O16-H43 -179° | 0.00
- 2: C1-C2-C4-C5 78°; C6-C7-C8-C9 59°; C7-C8-C10-C11 -174°; C12-C13-C14-N15 0°; C14-N15-O16-H43 -179° | 0.04
- 3: C1-C2-C4-C5 -83°; C6-C7-C8-C9 58°; C7-C8-C10-C11 -175°; C12-C13-C14-N15 -120°; C14-N15-O16-H43 179° | 0.80
- 4: C1-C2-C4-C5 -85°; C6-C7-C8-C9 -142°; C7-C8-C10-C11 -64°; C12-C13-C14-N15 123°; C14-N15-O16-H43 -179° | 1.05
- 5: C1-C2-C4-C5 54°; C6-C7-C8-C9 -118°; C7-C8-C10-C11 -171°; C12-C13-C14-N15 -118°; C14-N15-O16-H43 -180° | 1.95